Computed positions (Å), a relaxed molecule. Atoms in the order of the SMILES, hydrogens last

C1: at (-1.423, -4.007, 1.676)
C2: at (-0.044, -3.404, 1.581)
O3: at (0.945, -3.975, 2.000)
N4: at (0.014, -2.168, 1.001)
C5: at (1.207, -1.465, 0.852)
C6: at (1.235, -0.257, 0.288)
O7: at (0.080, 0.321, -0.159)
Si8: at (0.024, 1.832, -0.857)
C9: at (0.666, 3.086, 0.357)
C10: at (-1.769, 2.100, -1.241)
C11: at (1.067, 1.831, -2.396)
H12: at (-1.395, -5.003, 1.240)
H13: at (-1.682, -4.112, 2.728)
H14: at (-2.185, -3.415, 1.176)
H15: at (-0.826, -1.729, 0.668)
H16: at (2.092, -1.957, 1.217)
H17: at (2.161, 0.289, 0.171)
H18: at (0.073, 3.083, 1.272)
H19: at (1.702, 2.884, 0.629)
H20: at (0.628, 4.091, -0.067)
H21: at (-2.371, 2.063, -0.333)
H22: at (-1.923, 3.073, -1.709)
H23: at (-2.138, 1.336, -1.925)
H24: at (0.710, 1.088, -3.110)
H25: at (1.040, 2.806, -2.884)
H26: at (2.110, 1.605, -2.172)

Bonds of each atom but hydrogen, with their lengths:
C1: C2 1.508, H12 1.088, H13 1.088, H14 1.087
C2: C1 1.508, O3 1.216, N4 1.367
O3: C2 1.216
N4: C2 1.367, C5 1.393, H15 1.005
C5: N4 1.393, C6 1.333, H16 1.076
C6: C5 1.333, O7 1.367, H17 1.081
O7: C6 1.367, Si8 1.665
Si8: O7 1.665, C9 1.860, C10 1.853, C11 1.859
C9: Si8 1.860, H18 1.090, H19 1.090, H20 1.091
C10: Si8 1.853, H21 1.090, H22 1.091, H23 1.090
C11: Si8 1.859, H24 1.091, H25 1.091, H26 1.090

Double bonds: C2=O3, C5=C6

SMILES: CC(=O)N/C=C\O[Si](C)(C)C